## Tautomeric equilibria, calculated (isolated molecules, 298.15 K, ±0.02 eV)

tautomer A: tautomer B, ΔH (A to B) (eV), ΔG (A to B) (eV)
- C=C(O)CC(O)[Si](C)(C)C: CC(=O)CC(O)[Si](C)(C)C, -0.558, -0.625
- CC(O)=CC(O)[Si](C)(C)C: CC(=O)CC(O)[Si](C)(C)C, -0.371, -0.422
- C=C(O)c1cnno1: CC(=O)c1cnno1, -0.408, -0.433
- C=C(O)Oc1cc(C)cc(CO)c1: CC(=O)Oc1cc(C)cc(CO)c1, -1.061, -1.081
- N#CCNC(O)=C=[N+]([O-])O: N#CCNC(=O)C[N+](=O)[O-], -1.991, -2.030
- N#CCNC(O)=C[N+](=O)[O-]: N#CCNC(=O)C[N+](=O)[O-], -0.432, -0.472
- N#CCN=C(O)C=[N+]([O-])O: N#CCNC(=O)C[N+](=O)[O-], -0.734, -0.762
- N#CCN=C(O)C[N+](=O)[O-]: N#CCNC(=O)C[N+](=O)[O-], -0.516, -0.538
- CN(C)C1C=C(CO)OC1=O: CN(C)c1cc(CO)oc1O, 0.424, 0.398
- C=CCC(C(O)=NCO)N(C)C: C=CCC(C(=O)NCO)N(C)C, -0.667, -0.627
- C=CCC(=C(O)NCO)N(C)C: C=CCC(C(=O)NCO)N(C)C, -0.904, -0.882